## Reaction enthalpies from bond strengths, computed (gas phase, 298.15 K, bond dissociation enthalpies in kJ/mol, ±2 kJ/mol)

C=CC=C([SiH3])C(=O)c1ccc(C)cc1 + chlorine, ClCl → C=CC=C([SiH3])C(=O)c1ccc(C)cc1Cl + hydrogen chloride, Cl
Broken: C-H in C=CC=C([SiH3])C(=O)c1ccc(C)cc1 467.3, Cl-Cl in chlorine, ClCl 242.0
Formed: C-Cl in C=CC=C([SiH3])C(=O)c1ccc(C)cc1Cl 392.6, H-Cl in hydrogen chloride, Cl 431.1
ΔH = 709.3 - 823.7 = -114.4 kJ/mol

C=CC=CC(=O)C(F)(F)F + hydrogen fluoride, F → C=CC=CC(=O)F + fluoroform, FC(F)F
Broken: C-C in C=CC=CC(=O)C(F)(F)F 352.6, F-H in hydrogen fluoride, F 570.3
Formed: C-F in C=CC=CC(=O)F 505.1, C-H in fluoroform, FC(F)F 446.1
ΔH = 922.9 - 951.2 = -28.3 kJ/mol